# Calculated torsional energies of C/N=C(/CF)C[SiH3] (isolated molecules, the rest relaxed at each angle, atoms numbered as in the SMILES, hydrogens last, ±0.004 eV)

N2-C3-C6-Si7 angle (degrees): torsional energy (eV)
- -150: 0.117
- -120: 0.044
- -90: 0.000
- -60: 0.079
- -30: 0.201
- 0: 0.253
- 30: 0.201
- 60: 0.079
- 90: 0.000
- 120: 0.044
- 150: 0.117
- 180: 0.133